# Heats of reaction (calculated, isolated molecules, 298.15 K, ±0.7 kcal/mol)

| reaction | type | heat of reaction (kcal/mol) |
| --- | --- | --- |
| CSc1cccc(OCN)c1 + ClCl ⇌ CSc1cc(OCN)ccc1Cl + Cl | chlorination of the aromatic ring | -27.3 |
| CSc1cccc(OCN)c1 + ClCl ⇌ NCOc1cccc(SCCl)c1 + Cl | chlorination of a saturated carbon | -27.4 |
| CC(=O)NC1CCCC(C2CC2)N1 + C ⇌ CC + O=CNC1CCCC(C2CC2)N1 | exchange of groups with methane | 8.8 |
| CC(=O)NC1CCCC(C2CC2)N1 + [H][H] ⇌ CC(=O)NC1CCCC(C(C)C)N1 | opening of the three-membered ring with hydrogen | -36.6 |
| CCCOc1cccc(C(F)(F)F)c1 + ClCl ⇌ CC(Cl)COc1cccc(C(F)(F)F)c1 + Cl | chlorination of a saturated carbon | -30.3 |
| CCCOc1cccc(C(F)(F)F)c1 + ClCl ⇌ CCCOc1ccc(Cl)c(C(F)(F)F)c1 + Cl | chlorination of the aromatic ring | -25.7 |